# Bonds broken and formed, computed (gas phase, 298.15 K, bond dissociation enthalpies in kcal/mol, machine-learned potential, ±0.5 kcal/mol)

Cc1snnc1O + CCl (chloromethane) -> C (methane) + Oc1nnsc1CCl
Broken: H-C in Cc1snnc1O 87.1, C-Cl in CCl (chloromethane) 83.6
Formed: H-C in C (methane) 104.7, C-Cl in Oc1nnsc1CCl 66.9
ΔH = 170.7 - 171.6 = -0.9 kcal/mol

CSCC(C)(C)C(N)=O + O (water) -> CSCC(C)(C)O + NC=O (formamide)
Broken: C-C in CSCC(C)(C)C(N)=O 82.1, O-H in O (water) 118.6
Formed: C-O in CSCC(C)(C)O 95.7, C-H in NC=O (formamide) 93.8
ΔH = 200.7 - 189.5 = 11.2 kcal/mol

C#CCC=CCCO + S (hydrogen sulfide) -> C#CCC=CS + CCO (ethanol)
Broken: C-C in C#CCC=CCCO 103.2, S-H in S (hydrogen sulfide) 90.9
Formed: C-S in C#CCC=CS 87.3, C-H in CCO (ethanol) 101.9
ΔH = 194.1 - 189.2 = 4.9 kcal/mol

CC(F)CCC(N)=O + CCl (chloromethane) -> CCC(N)=O + CC(F)CCl
Broken: C-C in CC(F)CCC(N)=O 88.9, C-Cl in CCl (chloromethane) 83.6
Formed: C-C in CCC(N)=O 86.6, C-Cl in CC(F)CCl 84.8
ΔH = 172.5 - 171.4 = 1.1 kcal/mol

CCC=NO + CCl (chloromethane) -> CCC=NOC + Cl (hydrogen chloride)
Broken: O-H in CCC=NO 84.3, C-Cl in CCl (chloromethane) 83.6
Formed: O-C in CCC=NOC 63.4, H-Cl in Cl (hydrogen chloride) 103.0
ΔH = 167.9 - 166.4 = 1.5 kcal/mol